# Geometry and vibrations, computed (gas phase, Å, at the energy minimum)

## C=Cc1ccc(C(C)C)cn1, C10H13N

Harmonic vibrations (cm^-1): 34, 72, 112, 161, 211, 232, 237, 266, 306, 386, 414, 429, 472, 542, 582, 650, 657, 705, 803, 833, 864, 913, 932, 953, 956, 974, 987, 1014, 1043, 1049, 1080, 1141, 1152, 1179, 1235, 1244, 1282, 1326, 1336, 1351, 1353, 1403, 1420, 1428, 1452, 1493, 1498, 1510, 1512, 1527, 1602, 1643, 1683, 3032, 3032, 3035, 3105, 3110, 3118, 3120, 3148, 3156, 3168, 3173, 3193, 3257
Zero-point energy: 129.1 kcal/mol
Entropy at 298.15 K (vibrations below 60 cm^-1 counted as 60): 425.9 J/(mol K)
Rotational constants (GHz): 3.221, 0.560, 0.531

24
C=Cc1ccc(C(C)C)cn1
H 2.0139 -0.3091 2.4298
H 3.0029 -0.2499 0.9716
C 2.4730 0.3606 1.7014
H 1.9189 1.8891 0.3145
H 0.9261 1.2669 -1.6536
H -0.0429 2.7459 1.5800
C -0.3836 -0.5549 0.8481
H -1.7322 -0.9772 -3.9936
C 1.4147 1.2319 1.0278
C -2.2384 -1.8388 -2.1475
C -1.2619 -1.2903 0.0684
H 3.2001 0.9784 2.2284
H 1.4136 2.7392 2.5828
C -2.3463 -1.6953 -3.4703
H -0.3394 -0.7207 1.9169
H 0.1882 1.4909 2.7967
C 0.4356 0.3951 0.2445
C 0.6994 2.1068 2.0556
C 0.3086 0.5395 -1.1375
N -0.5281 -0.1555 -1.9037
H -1.9091 -2.0334 0.5138
H -2.8563 -2.5611 -1.6277
C -1.3114 -1.0664 -1.3091
H -3.0452 -2.2916 -4.0375

## C=Cc1ccc(C(N)=O)nc1, C8H8N2O

Harmonic vibrations (cm^-1): 31, 71, 105, 162, 260, 262, 295, 336, 412, 448, 454, 530, 582, 628, 652, 669, 703, 725, 817, 836, 883, 933, 951, 1006, 1017, 1044, 1051, 1099, 1135, 1186, 1236, 1286, 1320, 1337, 1386, 1422, 1467, 1523, 1597, 1613, 1640, 1682, 1763, 3155, 3162, 3164, 3195, 3225, 3250, 3599, 3748
Zero-point energy: 93.0 kcal/mol
Entropy at 298.15 K (vibrations below 60 cm^-1 counted as 60): 410.7 J/(mol K)
Rotational constants (GHz): 3.623, 0.597, 0.512

19
C=Cc1ccc(C(N)=O)nc1
H -1.8186 -1.7037 0.1106
H 1.5621 -1.0934 3.2834
C -0.0602 -0.8262 1.0179
H 3.0330 -0.0348 3.6128
C 0.8483 0.9602 -0.2716
C -2.0677 -0.2437 -2.1077
H 2.6821 1.1944 1.5755
C -1.0092 -0.1066 -1.0487
H -2.6206 0.6102 -3.8658
N -0.0848 0.8423 -1.2147
H -1.1909 1.2923 -3.1150
C 2.2040 -0.2831 2.9679
H 1.5880 1.7368 -0.4265
C -1.0370 -0.9620 0.0486
H -0.0589 -1.4784 1.8798
C 1.9998 0.3926 1.8336
N -1.9368 0.6209 -3.1339
C 0.9198 0.1591 0.8708
O -2.9523 -1.0770 -2.0172

## C=Cc1ccc(C=C)nc1, C9H9N

Harmonic vibrations (cm^-1): 37, 85, 148, 172, 254, 300, 402, 409, 454, 470, 580, 632, 650, 686, 726, 807, 844, 864, 924, 956, 958, 986, 1014, 1018, 1041, 1048, 1054, 1157, 1230, 1239, 1285, 1325, 1330, 1344, 1399, 1448, 1466, 1527, 1597, 1639, 1680, 1681, 3150, 3155, 3158, 3160, 3170, 3185, 3200, 3248, 3258
Zero-point energy: 96.6 kcal/mol
Entropy at 298.15 K (vibrations below 60 cm^-1 counted as 60): 390.4 J/(mol K)
Rotational constants (GHz): 4.869, 0.730, 0.635

19
C=Cc1ccc(C=C)nc1
H 0.0536 4.7504 1.0660
C 0.2035 1.4320 0.1142
H 1.5747 1.1357 -1.5138
H -1.5919 -0.8297 1.6053
C 0.8781 0.6603 -0.8373
H -0.8846 3.3041 1.7599
C -0.1638 3.6930 1.0556
C -0.5835 -2.7102 0.0136
C 0.4445 2.8780 0.1901
H 1.1651 -1.3028 -1.6376
C -0.0711 -3.6533 -0.7828
C -0.8803 -0.4219 0.8956
C 0.6468 -0.7013 -0.9038
H 1.1658 3.2749 -0.5139
N -0.6702 0.8874 0.9727
C -0.2588 -1.2825 -0.0157
H -1.3104 -3.0016 0.7632
H 0.6575 -3.4286 -1.5491
H -0.3749 -4.6840 -0.6821

## C=Cc1ccc(C=O)cn1, C8H7NO

Harmonic vibrations (cm^-1): 64, 117, 166, 172, 245, 306, 394, 415, 470, 490, 638, 644, 655, 771, 795, 864, 871, 954, 968, 1003, 1012, 1027, 1042, 1051, 1141, 1232, 1240, 1291, 1327, 1336, 1385, 1431, 1453, 1527, 1600, 1642, 1680, 1752, 2940, 3152, 3160, 3174, 3193, 3208, 3261
Zero-point energy: 81.9 kcal/mol
Entropy at 298.15 K (vibrations below 60 cm^-1 counted as 60): 383.3 J/(mol K)
Rotational constants (GHz): 4.928, 0.729, 0.635

17
C=Cc1ccc(C=O)cn1
H -0.1207 -0.0275 -2.7808
O -1.8986 -1.9284 -3.0569
H 1.3075 1.4645 -1.3467
C 0.5763 0.6095 0.4864
H -1.6175 -1.7654 0.8285
H 2.0342 2.1874 0.8102
C 0.6434 0.7328 -0.9087
C -1.8418 -1.9130 -1.8479
H 2.0559 2.0746 3.2410
C -0.9753 -1.0567 0.3166
C 1.4084 1.4741 1.3319
C 1.4240 1.4149 2.6658
N -0.2268 -0.2786 1.0919
C -0.9744 -1.0063 -1.0755
H 0.8021 0.7040 3.1898
H -2.4579 -2.6021 -1.2444
C -0.1388 -0.0837 -1.7013

## C=Cc1ccc(C=O)nc1, C8H7NO

Harmonic vibrations (cm^-1): 33, 91, 165, 171, 268, 299, 377, 418, 457, 525, 601, 655, 668, 763, 764, 865, 866, 935, 952, 1000, 1017, 1025, 1040, 1051, 1140, 1226, 1262, 1296, 1321, 1336, 1391, 1408, 1467, 1521, 1610, 1633, 1681, 1758, 2982, 3157, 3162, 3165, 3195, 3216, 3251
Zero-point energy: 81.8 kcal/mol
Entropy at 298.15 K (vibrations below 60 cm^-1 counted as 60): 386.0 J/(mol K)
Rotational constants (GHz): 4.558, 0.735, 0.633

17
C=Cc1ccc(C=O)nc1
C -0.1801 -0.1467 0.8369
H 1.1844 2.8147 -2.6134
O 0.9563 1.2229 -3.8442
N 0.5422 1.7955 -0.4036
C -0.1862 -0.9008 -0.3410
C 0.1703 -0.2964 -1.5309
H -0.4671 -1.9443 -0.3249
C -0.5403 -0.6820 2.1524
C 0.1942 1.1969 0.7333
C 0.5265 1.0511 -1.5122
H -0.4987 0.0307 2.9679
H 0.2107 1.8155 1.6230
C -0.9032 -1.9406 2.4159
C 0.9217 1.7554 -2.7592
H -0.9613 -2.6988 1.6478
H 0.1822 -0.8307 -2.4695
H -1.1516 -2.2425 3.4218

## C=Cc1ccc(CN)cn1, C8H10N2

Harmonic vibrations (cm^-1): 40, 80, 127, 186, 222, 265, 333, 394, 413, 441, 501, 591, 650, 654, 734, 795, 842, 852, 872, 954, 957, 996, 1003, 1015, 1042, 1050, 1073, 1148, 1178, 1233, 1247, 1270, 1314, 1327, 1336, 1403, 1435, 1452, 1517, 1528, 1603, 1645, 1660, 1682, 2997, 3058, 3148, 3156, 3168, 3185, 3203, 3257, 3502, 3592
Zero-point energy: 104.8 kcal/mol
Entropy at 298.15 K (vibrations below 60 cm^-1 counted as 60): 398.3 J/(mol K)
Rotational constants (GHz): 4.417, 0.705, 0.628

20
C=Cc1ccc(CN)cn1
C -1.6491 -1.8675 -1.7387
C 0.4606 0.8233 0.7308
C 0.3440 1.1072 -0.6264
N -0.8029 -1.2096 0.4215
H 2.9458 2.7950 1.7085
H -0.0548 -0.6164 2.2368
C 1.1914 1.7421 1.6694
C -0.1314 -0.3524 1.1873
C -0.3501 0.2263 -1.4390
H -2.1476 -3.2688 -0.2558
N 2.4786 2.1379 1.0988
H -0.4592 0.4181 -2.4977
H 0.6065 2.6523 1.8147
H -2.7408 -3.6501 -1.9755
C -2.2127 -2.9951 -1.2988
H -1.7181 -1.5997 -2.7862
H 0.8030 1.9995 -1.0289
H 3.0821 1.3298 1.0158
H 1.2688 1.2538 2.6469
C -0.9142 -0.9254 -0.8834